**Conformers, computed (isolated molecules, atoms numbered as in the SMILES, hydrogens last, ±0.1 kcal/mol)**

N/C=C\[C@@H]1C[C@H]1CF

conformer  shape                                                  ΔE (kcal/mol)
1          H9-N1-C2-C3 -156°; C2-C3-C4-C5 139°; C5-C6-C7-F8 148°  0.00
2          H9-N1-C2-C3 153°; C2-C3-C4-C5 -64°; C5-C6-C7-F8 -79°   1.98
3          H9-N1-C2-C3 -20°; C2-C3-C4-C5 132°; C5-C6-C7-F8 -80°   2.32
4          H9-N1-C2-C3 -153°; C2-C3-C4-C5 -55°; C5-C6-C7-F8 35°   2.83
5          H9-N1-C2-C3 156°; C2-C3-C4-C5 31°; C5-C6-C7-F8 -82°    4.95

18
N/C=C\[C@@H]1C[C@H]1CF conformer 1, 0.00 kcal/mol
N -0.39 -0.78 2.22
C 0.60 0.19 2.15
C 1.22 0.57 1.03
C 0.86 0.01 -0.29
C 0.78 0.88 -1.51
C -0.49 0.36 -0.89
C -1.26 -0.71 -1.59
F -1.89 -1.53 -0.65
H -1.02 -0.71 2.99
H -0.85 -1.01 1.35
H 0.89 0.61 3.11
H 2.03 1.28 1.10
H 1.17 -1.01 -0.48
H 1.09 0.47 -2.45
H 0.98 1.94 -1.38
H -1.08 1.07 -0.33
H -0.60 -1.34 -2.18
H -2.04 -0.30 -2.23

18
N/C=C\[C@@H]1C[C@H]1CF conformer 2, 1.98 kcal/mol
N -0.91 -2.32 1.35
C -1.77 -1.55 0.58
C -1.39 -0.59 -0.27
C 0.03 -0.18 -0.43
C 0.78 0.43 0.73
C 0.39 1.28 -0.44
C 1.46 1.73 -1.38
F 2.15 2.82 -0.84
H -1.30 -2.67 2.21
H 0.01 -1.92 1.48
H -2.81 -1.82 0.66
H -2.14 -0.11 -0.88
H 0.63 -0.81 -1.09
H 0.23 0.57 1.65
H 1.83 0.19 0.84
H -0.42 1.97 -0.29
H 2.19 0.94 -1.55
H 1.05 2.05 -2.33

18
N/C=C\[C@@H]1C[C@H]1CF conformer 3, 2.32 kcal/mol
N -1.49 -1.57 -1.12
C -2.07 -0.33 -0.90
C -1.61 0.60 -0.05
C -0.35 0.44 0.72
C 0.66 1.56 0.74
C 0.97 0.30 -0.02
C 2.00 -0.63 0.53
F 3.28 -0.17 0.24
H -0.52 -1.64 -0.84
H -1.65 -1.96 -2.03
H -3.00 -0.17 -1.43
H -2.19 1.49 0.10
H -0.42 -0.14 1.63
H 1.21 1.73 1.66
H 0.42 2.44 0.17
H 0.92 0.37 -1.10
H 1.92 -1.63 0.10
H 1.91 -0.69 1.61

18
N/C=C\[C@@H]1C[C@H]1CF conformer 4, 2.83 kcal/mol
N -0.83 1.08 2.43
C 0.52 0.84 2.18
C 1.03 0.49 0.99
C 0.23 0.35 -0.25
C -0.98 -0.56 -0.26
C 0.26 -0.95 -1.00
C 0.28 -0.96 -2.49
F -0.51 0.06 -3.00
H -1.01 1.71 3.19
H -1.39 1.28 1.62
H 1.15 0.91 3.05
H 2.10 0.30 0.95
H 0.15 1.23 -0.88
H -1.22 -1.08 0.65
H -1.83 -0.24 -0.86
H 0.86 -1.74 -0.55
H 1.29 -0.81 -2.88
H -0.11 -1.90 -2.89

N/C=C/[C@@H]1C[C@H]1Cl

conformer  shape                                ΔE (kcal/mol)
1          H8-N1-C2-C3 149°; C2-C3-C4-C5 -24°   0.00
2          H8-N1-C2-C3 -18°; C2-C3-C4-C5 -28°   0.06
3          H8-N1-C2-C3 -150°; C2-C3-C4-C5 104°  0.60

15
N/C=C/[C@@H]1C[C@H]1Cl conformer 1, 0.00 kcal/mol
N 0.38 2.81 -0.06
C 0.19 1.46 -0.37
C 0.75 0.43 0.28
C 0.43 -0.99 -0.01
C -0.88 -1.40 -0.63
C -0.62 -1.69 0.81
Cl -0.35 -3.35 1.30
H 0.33 3.43 -0.85
H 1.19 3.00 0.50
H -0.52 1.29 -1.16
H 1.47 0.62 1.06
H 1.27 -1.62 -0.27
H -1.62 -0.64 -0.85
H -0.86 -2.23 -1.31
H -1.14 -1.12 1.56

15
N/C=C/[C@@H]1C[C@H]1Cl conformer 2, 0.06 kcal/mol
N -2.54 -1.33 -0.07
C -1.26 -0.86 0.21
C -0.37 -0.46 -0.70
C 1.02 -0.06 -0.37
C 1.37 0.52 0.98
C 1.35 1.39 -0.24
Cl 2.88 1.99 -0.87
H -2.89 -1.10 -0.98
H -3.22 -1.12 0.64
H -0.99 -0.90 1.25
H -0.64 -0.45 -1.75
H 1.81 -0.65 -0.83
H 0.58 0.67 1.70
H 2.34 0.27 1.38
H 0.56 2.11 -0.35

15
N/C=C/[C@@H]1C[C@H]1Cl conformer 3, 0.60 kcal/mol
N -1.77 1.64 1.49
C -1.16 0.63 0.76
C 0.12 0.24 0.87
C 0.74 -0.77 -0.02
C 1.68 -0.36 -1.13
C 0.33 -0.90 -1.44
Cl 0.19 -2.50 -2.16
H -2.75 1.51 1.66
H -1.29 1.88 2.35
H -1.80 0.19 -0.00
H 0.74 0.68 1.63
H 1.01 -1.71 0.45
H 1.83 0.70 -1.29
H 2.53 -1.00 -1.33
H -0.42 -0.23 -1.83